# Calculated electron affinities of radicals (isolated molecules, 298.15 K, ±1.9 kJ/mol)

radical: anion; electron affinity (kJ/mol)
- [C]#CCNOC(C)=O: [C-]#CCNOC(C)=O; 317.3
- C#CC[N]OC(C)=O: C#CC[N-]OC(C)=O; 152.9
- C#CCNOC([CH2])=O: C#CCNOC([CH2-])=O; 211.2
- O=C[CH]C(O)CC=O: O=C[CH-]C(O)CC=O; 242.8
- [O]C(CC=O)CC=O: O=CCC([O-])CC=O; 270.0